## Electron affinities of radicals, calculated (isolated molecules, 298.15 K, from a machine-learned potential, ±0.5 kcal/mol)

radical	anion	electron affinity (kcal/mol)
NC(=O)[C]1CC(C=O)CO1	NC(=O)[C-]1CC(C=O)CO1	30.4
NC(=O)C1C[C](C=O)CO1	NC(=O)C1C[C-](C=O)CO1	50.4
[NH]C(=O)C1CC(C=O)CO1	[NH-]C(=O)C1CC(C=O)CO1	74.8